## Reaction energies (computed, isolated molecules, 298.15 K, machine-learned potential, ±0.5 kcal/mol)

reaction: heat of reaction (kcal/mol) | Gibbs energy of reaction (kcal/mol)
- OC(O)(Br)CCCl = OC(O)=CCCl + Br (hydrogen bromide): 17.0 | 5.7